# Conformers, computed (gas phase, atoms numbered as in the SMILES, hydrogens last, ±0.1 kcal/mol)

## CC(=O)N[C@H](C)S(=O)(=O)[C@]1([N+](=O)[O-])CCS[C@@H](NC(C)=O)[C@@H]1O

conformer	shape	relative energy (kcal/mol)
1	C1-C2-N4-C5 -171°; C2-N4-C5-C6 -161°; N4-C5-S7-O8 117°; C5-S7-C10-N11 -69°; S7-C10-N11-O12 -125°; hydrogen bond O23-H···O3 1.79 Å	0.00
2	C1-C2-N4-C5 179°; C2-N4-C5-C6 -121°; N4-C5-S7-O8 -173°; C5-S7-C10-N11 69°; S7-C10-N11-O12 -116°; S7 on C10 equatorial; N11 on C10 axial; N18 on C17 axial; O23 on C22 axial; hydrogen bond O23-H···O8 1.93 Å	0.79
3	C1-C2-N4-C5 -175°; C2-N4-C5-C6 -126°; N4-C5-S7-O8 159°; C5-S7-C10-N11 -72°; S7-C10-N11-O12 77°; S7 on C10 equatorial; N11 on C10 axial; N18 on C17 axial; O23 on C22 axial; hydrogen bond N18-H···O12 2.14 Å; hydrogen bond O23-H···O9 1.95 Å	2.14
4	C1-C2-N4-C5 -165°; C2-N4-C5-C6 -156°; N4-C5-S7-O8 123°; C5-S7-C10-N11 171°; S7-C10-N11-O12 -94°; hydrogen bond O23-H···O21 1.82 Å	3.39
5	C1-C2-N4-C5 -166°; C2-N4-C5-C6 -154°; N4-C5-S7-O8 -12°; C5-S7-C10-N11 180°; S7-C10-N11-O12 96°; hydrogen bond O23-H···O21 2.25 Å	3.51

## CC(=O)N[C@H](C)S(=O)(=O)[C@@]1([N+](=O)[O-])CCS[C@@H](NC(C)=O)[C@H]1O

conformer	shape	relative energy (kcal/mol)
1	C1-C2-N4-C5 177°; C2-N4-C5-C6 -115°; N4-C5-S7-O8 162°; C5-S7-C10-N11 -80°; S7-C10-N11-O12 75°; S7 on C10 equatorial; N11 on C10 axial; N18 on C17 equatorial; O23 on C22 axial; hydrogen bond O23-H···O9 1.90 Å	0.00
2	C1-C2-N4-C5 -169°; C2-N4-C5-C6 -157°; N4-C5-S7-O8 -20°; C5-S7-C10-N11 -72°; S7-C10-N11-O12 -97°; hydrogen bond O23-H···O8 1.91 Å	1.01
3	C1-C2-N4-C5 -176°; C2-N4-C5-C6 -101°; N4-C5-S7-O8 42°; C5-S7-C10-N11 49°; S7-C10-N11-O12 80°; S7 on C10 equatorial; N11 on C10 axial; N18 on C17 equatorial; O23 on C22 axial; hydrogen bond O23-H···O9 1.88 Å	1.95
4	C1-C2-N4-C5 -174°; C2-N4-C5-C6 -141°; N4-C5-S7-O8 77°; C5-S7-C10-N11 32°; S7-C10-N11-O12 -94°; S7 on C10 equatorial; N11 on C10 axial; N18 on C17 equatorial; O23 on C22 axial; hydrogen bond O23-H···O8 1.88 Å	3.49
5	C1-C2-N4-C5 -172°; C2-N4-C5-C6 -155°; N4-C5-S7-O8 106°; C5-S7-C10-N11 -42°; S7-C10-N11-O12 -81°; hydrogen bond O23-H···O8 2.27 Å	4.42

## CC(=O)N[C@H](C)S(=O)(=O)[C@@]1([N+](=O)[O-])CCS[C@@H](NC(C)=O)[C@@H]1O

conformer	shape	relative energy (kcal/mol)
1	C1-C2-N4-C5 178°; C2-N4-C5-C6 -118°; N4-C5-S7-O8 53°; C5-S7-C10-N11 55°; S7-C10-N11-O12 71°; S7 on C10 equatorial; N11 on C10 axial; N18 on C17 equatorial; O23 on C22 equatorial; hydrogen bond O23-H···O13 2.18 Å	0.00
2	C1-C2-N4-C5 -10°; C2-N4-C5-C6 -101°; N4-C5-S7-O8 47°; C5-S7-C10-N11 50°; S7-C10-N11-O12 -107°; S7 on C10 equatorial; N11 on C10 axial; N18 on C17 equatorial; O23 on C22 equatorial; hydrogen bond O23-H···O21 1.92 Å	4.04
3	C1-C2-N4-C5 -166°; C2-N4-C5-C6 -157°; N4-C5-S7-O8 118°; C5-S7-C10-N11 -75°; S7-C10-N11-O12 68°; S7 on C10 equatorial; N11 on C10 axial; N18 on C17 equatorial; O23 on C22 equatorial; hydrogen bond O23-H···O13 2.22 Å	4.62
4	C1-C2-N4-C5 -167°; C2-N4-C5-C6 -158°; N4-C5-S7-O8 119°; C5-S7-C10-N11 -50°; S7-C10-N11-O12 -2°; hydrogen bond O23-H···O8 2.01 Å	6.21
5	C1-C2-N4-C5 -165°; C2-N4-C5-C6 -160°; N4-C5-S7-O8 122°; C5-S7-C10-N11 54°; S7-C10-N11-O12 -101°; hydrogen bond O23-H···O21 1.74 Å	6.31

## C#Cc1ccc(C(C)C)nc1

conformer	shape	relative energy (kcal/mol)
1	C5-C6-C7-C8 118°	0.00
2	C5-C6-C7-C8 -62°	0.84

## FCBOc1ccccc1

conformer	shape	relative energy (kcal/mol)
1	F1-C2-B3-O4 -2°; C2-B3-O4-C5 179°; B3-O4-C5-C6 -54°	0.00
2	F1-C2-B3-O4 -179°; C2-B3-O4-C5 0°; B3-O4-C5-C6 95°	0.82
3	F1-C2-B3-O4 -6°; C2-B3-O4-C5 -5°; B3-O4-C5-C6 -74°	1.79
4	F1-C2-B3-O4 -97°; C2-B3-O4-C5 2°; B3-O4-C5-C6 -124°	3.51

## O=C(O[C@]12C[C@H]3CC[C@@]31NCN2)c1ccnnc1

conformer	shape	relative energy (kcal/mol)
1	O1-C2-O3-C4 2°; C2-O3-C4-C5 -74°; O1-C2-C13-C14 2°	0.00
2	O1-C2-O3-C4 -4°; C2-O3-C4-C5 157°; O1-C2-C13-C14 -2°	0.27
3	O1-C2-O3-C4 -6°; C2-O3-C4-C5 158°; O1-C2-C13-C14 176°	0.48
4	O1-C2-O3-C4 2°; C2-O3-C4-C5 -74°; O1-C2-C13-C14 3°	0.57
5	O1-C2-O3-C4 -4°; C2-O3-C4-C5 158°; O1-C2-C13-C14 -3°	1.43